# Conformers of CS(=O)(=O)c1cc(S)ccc1CCl, computed (isolated molecules, atoms numbered as in the SMILES, hydrogens last, ±0.004 eV)

| conformer | shape | relative energy (eV) |
| --- | --- | --- |
| 1 | C1-S2-C5-C6 105°; C6-C7-S8-H18 4°; C10-C11-C12-Cl13 -83° | 0.000 |
| 2 | C1-S2-C5-C6 105°; C6-C7-S8-H18 -179°; C10-C11-C12-Cl13 -83° | 0.014 |
| 3 | C1-S2-C5-C6 102°; C6-C7-S8-H18 3°; C10-C11-C12-Cl13 75° | 0.112 |
| 4 | C1-S2-C5-C6 103°; C6-C7-S8-H18 178°; C10-C11-C12-Cl13 73° | 0.125 |